**Electron affinities of radicals, calculated (gas phase, 298.15 K, ±2 kJ/mol)**

radical	anion	electron affinity (kJ/mol)
CCc1cnccc1[NH]	CCc1cnccc1[NH-]	218
Cc1cc(OC(F)(F)F)c([S])o1	Cc1cc(OC(F)(F)F)c([S-])o1	229
COC(=O)[C]1CCOCC1	COC(=O)[C-]1CCOCC1	153
[NH]C(=O)COC(=O)C(O)O	[NH-]C(=O)COC(=O)C(O)O	356
NC(=O)[CH]OC(=O)C(O)O	NC(=O)[CH-]OC(=O)C(O)O	214
NC(=O)COC(=O)[C](O)O	NC(=O)COC(=O)[C-](O)O	162
NC(=O)COC(=O)C([O])O	NC(=O)COC(=O)C([O-])O	350
CC(C)(C)C1CCCC1[S]	CC(C)(C)C1CCCC1[S-]	203
[CH2]C(=O)N=CC=CC#CC	[CH2-]C(=O)N=CC=CC#CC	213
Cc1ccc(C[NH])nc1	Cc1ccc(C[NH-])nc1	93
[NH]c1ccncc1C(=O)O	[NH-]c1ccncc1C(=O)O	323
Nc1ccncc1C([O])=O	Nc1ccncc1C(=O)[O-]	382